**Conformers of OB(O)[C@@H]1CCC[C@@H]1C#C[C@@H](O)Cc1cccnc1, calculated (gas phase, atoms numbered as in the SMILES, hydrogens last, from a machine-learned potential, ±0.1 kcal/mol)**

{"conformer": "1", "shape": "H20-O1-B2-O3 176°; O1-B2-O3-H21 0°; O1-B2-C4-C5 13°; C10-C11-O12-H31 28°; C10-C11-C13-C14 -52°; hydrogen bond O12-H···O1 2.13 Å", "relative_energy_kcal_per_mol": 0.00}
{"conformer": "2", "shape": "H20-O1-B2-O3 -2°; O1-B2-O3-H21 -11°; O1-B2-C4-C5 -152°; C10-C11-O12-H31 9°; C10-C11-C13-C14 -48°; hydrogen bond O3-H···N18 2.25 Å; hydrogen bond O12-H···O1 2.11 Å", "relative_energy_kcal_per_mol": 1.43}
{"conformer": "3", "shape": "H20-O1-B2-O3 4°; O1-B2-O3-H21 -9°; O1-B2-C4-C5 179°; C10-C11-O12-H31 32°; C10-C11-C13-C14 61°; hydrogen bond O3-H···N18 2.09 Å", "relative_energy_kcal_per_mol": 1.72}
{"conformer": "4", "shape": "H20-O1-B2-O3 -4°; O1-B2-O3-H21 10°; O1-B2-C4-C5 5°; C10-C11-O12-H31 -171°; C10-C11-C13-C14 66°; hydrogen bond O3-H···N18 2.11 Å", "relative_energy_kcal_per_mol": 1.83}
{"conformer": "5", "shape": "H20-O1-B2-O3 9°; O1-B2-O3-H21 -7°; O1-B2-C4-C5 -175°; C10-C11-O12-H31 -167°; C10-C11-C13-C14 -55°", "relative_energy_kcal_per_mol": 6.84}